Molecules relaxed and distorted: computed positions (Å); atoms in the order of the SMILES, hydrogens last

C=C/C=C(/C(=O)C#CC)c1ccc([N+](=O)[O-])cc1:

1658 meV higher:
atom x y z
C1 -3.287 -0.864 1.414
C2 -2.247 -0.343 0.749
C3 -0.939 -0.965 0.769
C4 0.182 -0.491 0.179
C5 1.227 -1.371 0.329
O6 2.451 -0.930 -0.334
C7 1.400 -2.556 0.946
C8 1.431 -3.610 1.535
C9 1.486 -4.880 2.246
C10 0.246 0.811 -0.523
C11 -0.138 1.981 0.136
C12 -0.092 3.209 -0.509
C13 0.345 3.247 -1.822
N14 0.391 4.540 -2.515
O15 0.772 4.547 -3.676
O16 0.045 5.531 -1.888
C17 0.745 2.107 -2.502
C18 0.701 0.889 -1.842
H19 -4.263 -0.402 1.383
H20 -3.178 -1.764 2.003
H21 -2.377 0.558 0.163
H22 -0.867 -1.915 1.286
H23 2.254 -5.523 1.820
H24 1.722 -4.714 3.295
H25 0.530 -5.397 2.188
H26 -0.464 1.929 1.166
H27 -0.382 4.123 -0.014
H28 1.084 2.186 -3.524
H29 1.022 -0.006 -2.351

Relaxed:
atom x y z
C1 -3.287 -0.864 1.414
C2 -2.247 -0.343 0.749
C3 -0.939 -0.965 0.769
C4 0.182 -0.491 0.179
C5 1.431 -1.297 0.219
O6 2.451 -0.930 -0.334
C7 1.400 -2.556 0.946
C8 1.431 -3.610 1.535
C9 1.486 -4.880 2.246
C10 0.246 0.811 -0.523
C11 -0.138 1.981 0.136
C12 -0.092 3.209 -0.509
C13 0.345 3.247 -1.822
N14 0.391 4.540 -2.515
O15 0.772 4.547 -3.676
O16 0.045 5.531 -1.888
C17 0.745 2.107 -2.502
C18 0.701 0.889 -1.842
H19 -4.263 -0.402 1.383
H20 -3.178 -1.764 2.003
H21 -2.377 0.558 0.163
H22 -0.867 -1.915 1.286
H23 2.254 -5.523 1.820
H24 1.722 -4.714 3.295
H25 0.530 -5.397 2.188
H26 -0.464 1.929 1.166
H27 -0.382 4.123 -0.014
H28 1.084 2.186 -3.524
H29 1.022 -0.006 -2.351

O[C@@H](CS)[C@@H](O)c1ccncc1:

Relaxed:
atom x y z
O1 2.471 0.561 -1.427
C2 1.272 0.638 -0.676
C3 0.223 1.463 -1.401
S4 0.824 3.125 -1.811
C5 0.849 -0.814 -0.462
O6 1.907 -1.521 0.150
C7 -0.365 -0.912 0.417
C8 -0.256 -0.840 1.802
C9 -1.414 -0.883 2.568
N10 -2.645 -0.987 2.057
C11 -2.737 -1.064 0.728
C12 -1.640 -1.035 -0.125
H13 2.714 1.460 -1.672
H14 1.469 1.081 0.308
H15 -0.693 1.539 -0.819
H16 -0.013 1.002 -2.361
H17 0.868 3.582 -0.554
H18 0.620 -1.242 -1.445
H19 2.706 -1.273 -0.326
H20 0.714 -0.774 2.271
H21 -1.354 -0.832 3.647
H22 -3.737 -1.159 0.325
H23 -1.783 -1.116 -1.194

9092 meV higher:
atom x y z
O1 2.619 0.475 -1.420
C2 1.327 0.624 -0.784
C3 0.201 1.454 -1.282
S4 0.887 3.257 -1.819
C5 0.803 -0.863 -0.457
O6 1.867 -1.612 0.286
C7 -0.372 -0.909 0.296
C8 -0.126 -0.872 1.664
C9 -1.488 -0.843 2.597
N10 -2.753 -0.999 2.124
C11 -2.581 -1.174 0.713
C12 -1.721 -0.850 0.077
H13 2.784 1.431 -1.636
H14 1.424 1.127 0.310
H15 -0.716 1.408 -0.792
H16 0.153 1.188 -2.414
H17 0.844 3.655 -0.625
H18 0.638 -1.342 -1.227
H19 2.548 -1.263 -0.496
H20 0.792 -0.797 2.358
H21 -1.344 -1.047 3.719
H22 -3.690 -1.211 0.537
H23 -1.642 -1.085 -1.175